## Calculated vibrations of NCc1ccncc1N, C6H9N3 (gas phase, harmonic)

Vibrational wavenumbers, cm⁻¹: 114, 152, 234, 259, 307, 371, 409, 443, 467, 549, 597, 621, 725, 757, 780, 833, 872, 876, 921, 968, 1002, 1054, 1085, 1115, 1174, 1223, 1242, 1271, 1304, 1329, 1363, 1423, 1465, 1510, 1535, 1616, 1644, 1654, 1667, 3013, 3063, 3142, 3172, 3190, 3501, 3504, 3589, 3640
Zero-point energy: 95.4 kcal/mol
Entropy at 298.15 K (vibrations below 60 cm^-1 counted as 60): 363.4 J/(mol K)
Rotational constants (GHz): 2.968, 1.417, 1.016